## Reaction enthalpies from bond strengths, computed (isolated molecules, 298.15 K, bond dissociation enthalpies in kJ/mol, from a machine-learned potential, ±2 kJ/mol)

CCC=NCS(C)(=O)=O + chlorine (ClCl) -> CCC=NCl + CS(=O)(=O)CCl; broken N-C in CCC=NCS(C)(=O)=O 327, Cl-Cl in chlorine (ClCl) 242; formed N-Cl in CCC=NCl 227, C-Cl in CS(=O)(=O)CCl 345; ΔH 569 - 572 = -3 kJ/mol